Bonds broken and formed (calculated, isolated molecules, 298.15 K, bond dissociation enthalpies in kJ/mol, from a machine-learned potential, ±3 kJ/mol):

N#Cc1ccc(CC(=O)OCC(F)F)cc1 + chloromethane (CCl) → COCC(F)F + N#Cc1ccc(CC(=O)Cl)cc1
Broken: O-C in N#Cc1ccc(CC(=O)OCC(F)F)cc1 419.1, C-Cl in chloromethane (CCl) 349.7
Formed: O-C in COCC(F)F 353.2, C-Cl in N#Cc1ccc(CC(=O)Cl)cc1 350.3
ΔH = 768.8 - 703.5 = 65.3 kJ/mol

NC(=O)CC(=O)OCC(=O)O + hydrogen peroxide (OO) → O=C(O)COC(=O)O + NC(=O)CO
Broken: C-C in NC(=O)CC(=O)OCC(=O)O 387.3, O-O in hydrogen peroxide (OO) 209.5
Formed: C-O in O=C(O)COC(=O)O 472.8, C-O in NC(=O)CO 385.9
ΔH = 596.8 - 858.7 = -261.9 kJ/mol